Enthalpies of isomers (computed, gas phase, 298.15 K)

C14H24O (±0.2 kcal/mol)

isomer: relative enthalpy (kcal/mol)
- C1CCC[C@@H]2[C@@H](CC1)CC[C@H]1OCC[C@@H]21: 0.0
- C1CCC[C@@H]2[C@@H](CC1)CC[C@@H]1OCC[C@@H]21: 0.8
- C1CCC[C@@H]2[C@@H](CC1)CC[C@@H]1OCC[C@H]21: 2.6
- C1CCC[C@@H]2[C@@H](CC1)CC[C@H]1OCC[C@H]21: 8.0

C11H16O (±0.2 kcal/mol)

- C1=C([C@@H]2CO2)[C@@H](C2CCC2)CC1: 0.0
- C1=C([C@@H]2CO2)[C@H](C2CCC2)CC1: 0.5

C5H7FO (±0.17 kcal/mol)

- C/C(=C\F)[C@@H]1CO1: 0.0
- C/C(=C/F)[C@@H]1CO1: 1.5

C6H13N2O2P (±0.2 kcal/mol)

- CP(C)/C=N/OC(=O)CCN: 0.0
- CP(C)/C=N\OC(=O)CCN: 0.4

C9H13N3O4S (±0.3 kcal/mol)

- O=C(O)[C@@H]1CCN[C@H]1S(=O)(=O)Nc1cc[nH]c1: 0.0
- O=C(O)[C@@H]1CCN[C@@H]1S(=O)(=O)Nc1cc[nH]c1: 0.1

C13H23BrN4O4 (±0.3 kcal/mol)

- CCC(=O)[C@@]1(NO)CO[C@@H]2N[C@@H](NC(C)=O)[C@@H](NC)[C@]2(Br)C1: 0.0
- CCC(=O)[C@@]1(NO)CO[C@@H]2N[C@@H](NC(C)=O)[C@H](NC)[C@]2(Br)C1: 2.5
- CCC(=O)[C@@]1(NO)CO[C@@H]2N[C@H](NC(C)=O)[C@@H](NC)[C@]2(Br)C1: 6.1
- CCC(=O)[C@@]1(NO)CO[C@@H]2N[C@@H](NC(C)=O)[C@@H](NC)[C@@]2(Br)C1: 9.6

C6H9NO6 (±0.6 kcal/mol)

- CC(=O)OCNC(=O)OCC(=O)O: 0.0
- COC(=O)CNC(=O)OCC(=O)O: 6.6
- COC(=O)COC(=O)NCC(=O)O: 6.7
- CC(=O)N[C@@H](O)C(=O)OCC(=O)O: 7.2
- CC(=O)NCOC(=O)[C@@H](O)C(=O)O: 8.4
- CC(=O)OCOC(=O)[C@@H](O)C(N)=O: 9.6
- CC(=O)OCOC(=O)[C@@H](N)C(=O)O: 9.7
- COC(=O)COC(=O)[C@@H](O)C(N)=O: 14.8
- COC(=O)[C@@H](N)C(=O)OCC(=O)O: 17.4
- CC(=O)ON[C@@H](CC(=O)O)C(=O)O: 31.9
- COC(=O)[C@@H](NOC(C)=O)C(=O)O: 47.1
- CC(=O)OC(C[N+](=O)[O-])OC(C)=O: 77.6

C4H5N3O2 (±0.4 kcal/mol)

- Nc1cc(=O)[nH]c(=O)[nH]1: 0.0
- NC(=O)c1c[nH]c(O)n1: 12.1
- COC(=O)n1ccnn1: 57.1
- N#CCC(=O)O/N=C\N: 66.2
- O/N=C\Nc1cocn1: 79.8
- CC(=O)Cc1nnno1: 81.0
- [N-]=[N+]=NC(=O)/C=C/CO: 82.5
- Cc1c[nH]c([N+](=O)[O-])n1: 95.2